Molecules relaxed and distorted: calculated positions (bohr); atoms in the order of the SMILES, hydrogens last

C#CC[C@@](N)(O)CC=C

0.0161 hartree higher:
Positions:
C1 -4.628 -0.739 3.253
C2 -2.863 -1.547 2.146
C3 -0.890 -2.481 0.342
C4 -0.387 -0.617 -1.761
N5 1.379 -1.835 -3.434
O6 -2.639 -0.231 -3.213
C7 0.657 1.933 -0.808
C8 2.968 1.685 0.700
C9 3.221 2.421 3.034
H10 -6.057 -0.045 4.453
H11 -1.422 -4.263 -0.420
H12 0.857 -2.749 1.464
H13 1.797 -0.586 -5.031
H14 0.719 -3.392 -4.204
H15 -3.917 0.290 -2.043
H16 -0.882 2.816 0.193
H17 0.931 3.043 -2.570
H18 4.628 0.863 -0.288
H19 4.926 2.309 4.152
H20 1.567 3.233 4.135

Relaxed:
Positions:
C1 -4.590 -0.739 3.310
C2 -2.899 -1.570 2.027
C3 -0.889 -2.483 0.374
C4 -0.374 -0.648 -1.814
N5 1.459 -1.797 -3.449
O6 -2.651 -0.240 -3.203
C7 0.630 1.899 -0.874
C8 3.000 1.709 0.658
C9 3.173 2.452 3.056
H10 -6.065 -0.050 4.480
H11 -1.437 -4.302 -0.428
H12 0.846 -2.751 1.450
H13 1.795 -0.634 -4.932
H14 0.743 -3.418 -4.169
H15 -3.943 0.276 -2.030
H16 -0.848 2.809 0.238
H17 0.941 3.061 -2.555
H18 4.627 0.887 -0.274
H19 4.920 2.281 4.099
H20 1.566 3.255 4.033

O=[N+]([O-])C/C(=N\O)c1ccccc1

0.0165 hartree higher:
Positions:
O1 -4.858 2.343 1.687
N2 -5.628 0.428 0.897
O3 -7.825 -0.228 0.616
C4 -3.727 -1.359 -0.343
C5 -1.199 -1.273 1.011
N6 -0.950 -2.293 3.226
O7 -3.203 -3.332 4.017
C8 1.057 -0.133 -0.073
C9 0.674 1.920 -1.629
C10 2.842 3.185 -2.739
C11 5.191 2.240 -2.169
C12 5.547 0.126 -0.636
C13 3.433 -0.989 0.420
H14 -3.491 -0.711 -2.285
H15 -4.573 -3.253 -0.241
H16 -2.839 -3.934 5.684
H17 -1.084 2.759 -2.107
H18 2.571 4.788 -4.022
H19 6.925 3.146 -3.055
H20 7.361 -0.571 -0.179
H21 3.612 -2.610 1.767

Relaxed:
Positions:
O1 -4.823 2.342 1.728
N2 -5.613 0.384 0.801
O3 -7.821 -0.228 0.619
C4 -3.696 -1.380 -0.328
C5 -1.226 -1.292 1.057
N6 -0.973 -2.314 3.241
O7 -3.249 -3.366 4.053
C8 1.015 -0.090 -0.080
C9 0.738 1.997 -1.665
C10 2.851 3.153 -2.714
C11 5.253 2.228 -2.194
C12 5.538 0.145 -0.614
C13 3.434 -1.011 0.440
H14 -3.491 -0.781 -2.282
H15 -4.537 -3.246 -0.249
H16 -2.833 -3.998 5.702
H17 -1.119 2.770 -2.031
H18 2.619 4.785 -3.919
H19 6.894 3.123 -3.018
H20 7.402 -0.584 -0.212
H21 3.638 -2.631 1.665